Calculated bonds broken and formed (gas phase, 298.15 K, bond dissociation enthalpies in kJ/mol, machine-learned potential, ±3 kJ/mol)

CCc1cc(NC(C)=O)ccc1C#N + ClCl → Cl + CCc1cc(NC(C)=O)c(Cl)cc1C#N; broken H-C in CCc1cc(NC(C)=O)ccc1C#N 476.2, Cl-Cl in ClCl 242.0; formed H-Cl in Cl 431.1, C-Cl in CCc1cc(NC(C)=O)c(Cl)cc1C#N 410.0; ΔH 718.2 - 841.1 = -122.9 kJ/mol

CC(=O)Oc1ccc2cccc(C)c2c1 + BrBr → CC(=O)OBr + Cc1cccc2ccc(Br)cc12; broken O-C in CC(=O)Oc1ccc2cccc(C)c2c1 419.1, Br-Br in BrBr 192.5; formed O-Br in CC(=O)OBr 177.8, C-Br in Cc1cccc2ccc(Br)cc12 344.5; ΔH 611.6 - 522.3 = 89.3 kJ/mol